Bond strengths (calculated, gas phase, 298.15 K, ±0.6 kcal/mol)

C#Cc1cc(C(C)(C)C)cc(C(=O)OC)n1

bond  radicals formed                                           bond dissociation enthalpy (kcal/mol)
C-C   C#Cc1cc([C](C)C)cc(C(=O)OC)n1 + [CH3] (methyl radical)    76.2
C-O   C#Cc1cc(C(C)(C)C)cc(C([O])=O)n1 + [CH3] (methyl radical)  87.5
C-H   C#Cc1cc(C(C)(C)C)cc(C(=O)O[CH2])n1 + [H] (hydrogen atom)  99.1
C-C   C#Cc1c[c]cc(C(=O)OC)n1 + C[C](C)C (tert-butyl radical)    100.2
C-C   C#Cc1cc(C(C)(C)C)c[c]n1 + CO[C]=O                         100.3
C-O   C#Cc1cc(C(C)(C)C)cc([C]=O)n1 + C[O] (methoxy radical)     100.6
C-H   C#Cc1cc(C([CH2])(C)C)cc(C(=O)OC)n1 + [H] (hydrogen atom)  102.4
C-H   C#Cc1[c]c(C(C)(C)C)cc(C(=O)OC)n1 + [H] (hydrogen atom)    113.0
C-H   C#Cc1cc(C(C)(C)C)[c]c(C(=O)OC)n1 + [H] (hydrogen atom)    114.0
C-H   [C]#Cc1cc(C(C)(C)C)cc(C(=O)OC)n1 + [H] (hydrogen atom)    132.6
C-C   [C]#C + COC(=O)c1cc(C(C)(C)C)c[c]n1                       133.0

C#CCCCC#C

bond  radicals formed                     bond dissociation enthalpy (kcal/mol)
C-C   C#C[CH2] + C#CC[CH2]                80.0
C-H   C#C[CH]CCC#C + [H] (hydrogen atom)  89.7
C-H   C#CC[CH]CC#C + [H] (hydrogen atom)  101.6
C-C   [C]#C + C#CCC[CH2]                  125.7
C-H   [C]#CCCCC#C + [H] (hydrogen atom)   133.1

C=CC=CCCC#N

bond  radicals formed                       bond dissociation enthalpy (kcal/mol)
C-C   [CH2]C=CC=C + [CH2]C#N                63.3
C-H   C=CC=C[CH]CC#N + [H] (hydrogen atom)  80.3
C-H   C=CC=CC[CH]C#N + [H] (hydrogen atom)  93.5
C-H   C=[C]C=CCCC#N + [H] (hydrogen atom)   101.0
C-H   C=C[C]=CCCC#N + [H] (hydrogen atom)   102.5
C-C   [CH]=CC=C + [CH2]CC#N                 102.9
C-H   C=CC=[C]CCC#N + [H] (hydrogen atom)   109.7
C-H   [CH]=CC=CCCC#N + [H] (hydrogen atom)  112.1
C-C   [CH]=C (vinyl radical) + [CH]=CCCC#N  115.8
C-C   [CH2]CC=CC=C + [C]#N                  121.2

C#CCc1cc(S)n[nH]1

bond  radicals formed                             bond dissociation enthalpy (kcal/mol)
C-H   C#C[CH]c1cc(S)n[nH]1 + [H] (hydrogen atom)  79.4
S-H   C#CCc1cc([S])n[nH]1 + [H] (hydrogen atom)   80.8
C-S   C#CCc1c[c]n[nH]1 + [SH] (sulfanyl radical)  92.2
N-H   C#CCC1=CC(S)=N[N]1 + [H] (hydrogen atom)    99.0
C-C   C#C[CH2] + Sc1c[c][nH]n1                    99.1
C-C   [C]#C + [CH2]c1cc(S)n[nH]1                  112.2
C-H   C#CCc1[c]c(S)n[nH]1 + [H] (hydrogen atom)   121.1
C-H   [C]#CCc1cc(S)n[nH]1 + [H] (hydrogen atom)   133.7

CC(C)c1nc2ccc(C(C)(C)C)cc2[nH]1

bond  radicals formed                                            bond dissociation enthalpy (kcal/mol)
C-C   C[C](C)c1ccc2nc(C(C)C)[nH]c2c1 + [CH3] (methyl radical)    75.9
C-C   [CH3] (methyl radical) + C[CH]c1nc2ccc(C(C)(C)C)cc2[nH]1   76.1
C-H   C[C](C)c1nc2ccc(C(C)(C)C)cc2[nH]1 + [H] (hydrogen atom)    84.9
N-H   CC(C)C1=Nc2ccc(C(C)(C)C)cc2[N]1 + [H] (hydrogen atom)      96.9
C-C   CC(C)c1nc2cc[c]cc2[nH]1 + C[C](C)C (tert-butyl radical)    98.4
C-H   [CH2]C(C)c1nc2ccc(C(C)(C)C)cc2[nH]1 + [H] (hydrogen atom)  101.5
C-H   [CH2]C(C)(C)c1ccc2nc(C(C)C)[nH]c2c1 + [H] (hydrogen atom)  102.3
C-C   C[CH]C (isopropyl radical) + CC(C)(C)c1ccc2n[c][nH]c2c1    107.2
C-H   CC(C)c1nc2c[c]c(C(C)(C)C)cc2[nH]1 + [H] (hydrogen atom)    111.6
C-H   CC(C)c1nc2ccc(C(C)(C)C)[c]c2[nH]1 + [H] (hydrogen atom)    112.0
C-H   CC(C)c1nc2[c]cc(C(C)(C)C)cc2[nH]1 + [H] (hydrogen atom)    114.0

NC(CCc1ccccc1)CC(F)(F)F

bond  radicals formed                                      bond dissociation enthalpy (kcal/mol)
C-C   [CH2]C(N)CC(F)(F)F + [CH2]c1ccccc1 (benzyl radical)  78.3
C-C   N[CH]CC(F)(F)F + [CH2]Cc1ccccc1                      82.6
C-N   [NH2] (amino radical) + FC(F)(F)C[CH]CCc1ccccc1      85.6
C-C   N[CH]CCc1ccccc1 + [CH2]C(F)(F)F                      85.7
C-H   NC(C[CH]c1ccccc1)CC(F)(F)F + [H] (hydrogen atom)     88.4
C-H   N[C](CCc1ccccc1)CC(F)(F)F + [H] (hydrogen atom)      89.8
C-H   NC([CH]Cc1ccccc1)CC(F)(F)F + [H] (hydrogen atom)     99.6
N-H   [NH]C(CCc1ccccc1)CC(F)(F)F + [H] (hydrogen atom)     101.1
C-C   [CH2]C(N)CCc1ccccc1 + F[C](F)F                       101.3
C-H   NC([CH]C(F)(F)F)CCc1ccccc1 + [H] (hydrogen atom)     101.5
C-C   [CH2]CC(N)CC(F)(F)F + [c]1ccccc1 (phenyl radical)    102.5
C-H   NC(CCc1c[c]ccc1)CC(F)(F)F + [H] (hydrogen atom)      112.5
C-H   NC(CCc1cc[c]cc1)CC(F)(F)F + [H] (hydrogen atom)      112.9
C-H   NC(CCc1[c]cccc1)CC(F)(F)F + [H] (hydrogen atom)      113.1
C-F   NC(CCc1ccccc1)C[C](F)F + [F] (fluorine atom)         126.9

CC(C)c1ccc2nc(C=O)[nH]c2c1

bond  radicals formed                                       bond dissociation enthalpy (kcal/mol)
C-C   [CH3] (methyl radical) + C[CH]c1ccc2nc(C=O)[nH]c2c1   75.3
C-H   C[C](C)c1ccc2nc(C=O)[nH]c2c1 + [H] (hydrogen atom)    85.9
C-H   CC(C)c1ccc2nc([C]=O)[nH]c2c1 + [H] (hydrogen atom)    94.5
C-C   C[CH]C (isopropyl radical) + O=Cc1nc2cc[c]cc2[nH]1    101.3
C-H   [CH2]C(C)c1ccc2nc(C=O)[nH]c2c1 + [H] (hydrogen atom)  101.6
N-H   CC(C)c1ccc2c(c1)[N]C(C=O)=N2 + [H] (hydrogen atom)    103.3
C-C   CC(C)c1ccc2n[c][nH]c2c1 + [CH]=O (formyl radical)     104.2
C-H   CC(C)c1[c]cc2nc(C=O)[nH]c2c1 + [H] (hydrogen atom)    112.5
C-H   CC(C)c1[c]c2[nH]c(C=O)nc2cc1 + [H] (hydrogen atom)    113.6
C-H   CC(C)c1c[c]c2nc(C=O)[nH]c2c1 + [H] (hydrogen atom)    114.6